Calculated positions (Å) and forces (kcal/mol/Å, ±0.2), a distorted molecule. Atoms in the order of the SMILES, hydrogens last

CC[C@H](C#N)CC#N

Energy above the relaxed shape: 188.1 kcal/mol

atom	x (Å)	y (Å)	z (Å)	Fx (kcal/mol/Å)	Fy (kcal/mol/Å)	Fz (kcal/mol/Å)
C1	-1.322	1.447	0.697	-55.6	-117.6	-75.0
C2	-0.042	1.001	0.159	-265.3	-125.0	-255.0
C3	-0.041	-0.539	-0.018	12.3	36.0	140.4
C4	0.014	-1.102	1.388	35.5	-79.4	221.5
N5	0.322	-1.543	2.593	-59.2	83.4	-226.7
C6	1.212	-1.035	-0.486	8.5	-141.4	-167.1
C7	1.008	-0.771	-2.132	-78.9	-265.1	827.4
N8	1.187	-0.443	-3.044	128.3	263.6	-762.9
H9	-2.306	1.067	0.102	56.2	2.4	23.9
H10	-1.436	1.103	1.631	-14.2	-16.9	84.2
H11	-1.476	2.378	0.566	-13.8	155.5	-1.7
H12	0.681	1.227	0.576	280.5	101.0	163.7
H13	-0.010	1.212	-0.980	8.8	16.9	40.9
H14	-0.919	-0.761	-0.519	-30.1	-26.5	-24.5
H15	1.249	-2.347	-0.523	-9.4	86.1	7.8
H16	2.215	-0.861	-0.135	-3.5	27.1	3.0